Computed electron affinities of radicals (gas phase, 298.15 K, machine-learned potential, ±0.02 eV)

radical: anion; electron affinity (eV)
[C]#CCNC(=O)OCC#N: [C-]#CCNC(=O)OCC#N; 3.591
C#CC[N]C(=O)OCC#N: C#CC[N-]C(=O)OCC#N; 3.460
C#CCNC(=O)O[CH]C#N: C#CCNC(=O)O[CH-]C#N; 1.651